# Reaction energies (calculated, gas phase, 298.15 K, from a machine-learned potential, ±4 kJ/mol)

| reaction | type | heat of reaction (kJ/mol) | ΔG (kJ/mol) |
| --- | --- | --- | --- |
| FC(F)(F)c1ccc2cc(C3CC3)oc2c1 + chlorine (ClCl) ⇌ FC(F)(F)c1cc2oc(C3CC3)cc2cc1Cl + hydrogen chloride (Cl) | chlorination of the aromatic ring | -106.9 | -103.8 |
| FC(F)(F)c1ccc2cc(C3CC3)oc2c1 + hydrogen ([H][H]) ⇌ CC(C)c1cc2ccc(C(F)(F)F)cc2o1 | opening of the three-membered ring with hydrogen | -157.4 | -124.5 |
| FC(F)(F)c1ccc2cc(C3CC3)oc2c1 + chlorine (ClCl) ⇌ FC(F)(F)c1ccc2cc(C3(Cl)CC3)oc2c1 + hydrogen chloride (Cl) | chlorination of a saturated carbon | -112.1 | -108.6 |
| FC(F)(F)c1ccc2cc(C3CC3)oc2c1 + methane (C) ⇌ Cc1ccc2cc(C3CC3)oc2c1 + fluoroform (FC(F)F) | exchange of groups with methane | 25.5 | 14.8 |
| FC(F)(F)c1ccc2cc(C3CC3)oc2c1 + nitric acid (O[N+](=O)[O-]) ⇌ O=[N+]([O-])c1cc2cc(C3CC3)oc2cc1C(F)(F)F + water (O) | nitration of the aromatic ring with nitric acid | -93.9 | -86.6 |
| FC(F)(F)c1ccc2cc(C3CC3)oc2c1 + chlorine (ClCl) ⇌ FC(F)(F)c1ccc2cc(C3CC3)oc2c1Cl + hydrogen chloride (Cl) | chlorination of the aromatic ring | -107.5 | -104.2 |
| FC(F)(F)c1ccc2cc(C3CC3)oc2c1 + hydrogen ([H][H]) ⇌ CCCc1cc2ccc(C(F)(F)F)cc2o1 | opening of the three-membered ring with hydrogen | -153.4 | -120.4 |
| FC(F)(F)c1ccc2cc(C3CC3)oc2c1 + chlorine (ClCl) ⇌ FC(F)(F)c1ccc2cc(C3CC3Cl)oc2c1 + hydrogen chloride (Cl) | chlorination of a saturated carbon | -118.6 | -115.4 |
| CSc1cc2ccc(OC(C)=O)cc2o1 + chlorine (ClCl) ⇌ CSc1cc2cc(Cl)c(OC(C)=O)cc2o1 + hydrogen chloride (Cl) | chlorination of the aromatic ring | -116.9 | -113.8 |
| CSc1cc2ccc(OC(C)=O)cc2o1 + hydrogen peroxide (OO) ⇌ CC(=O)Oc1ccc2cc(S(C)=O)oc2c1 + water (O) | oxidation of the sulfur atom with hydrogen peroxide | -196.9 | -190.1 |
| CSc1cc2ccc(OC(C)=O)cc2o1 + chlorine (ClCl) ⇌ CC(=O)Oc1ccc2cc(SCCl)oc2c1 + hydrogen chloride (Cl) | chlorination of a saturated carbon | -110.6 | -105.8 |
| CSc1cc2ccc(OC(C)=O)cc2o1 + nitric acid (O[N+](=O)[O-]) ⇌ CSc1cc2ccc(OC(C)=O)c([N+](=O)[O-])c2o1 + water (O) | nitration of the aromatic ring with nitric acid | -92.8 | -83.7 |
| CSc1cc2ccc(OC(C)=O)cc2o1 + methane (C) ⇌ ethane (CC) + CSc1cc2ccc(OC=O)cc2o1 | exchange of groups with methane | 42.6 | 41.3 |
| CSc1cc2ccc(OC(C)=O)cc2o1 + water (O) ⇌ acetic acid (CC(=O)O) + CSc1cc2ccc(O)cc2o1 | hydrolysis of the C(=O)-O bond | -8.3 | -13.9 |
| CSc1cc2ccc(OC(C)=O)cc2o1 + chlorine (ClCl) ⇌ CSc1cc2ccc(OC(=O)CCl)cc2o1 + hydrogen chloride (Cl) | chlorination of a saturated carbon | -94.8 | -90.8 |
| CSc1cc2ccc(OC(C)=O)cc2o1 + chlorine (ClCl) ⇌ CSc1cc2c(Cl)cc(OC(C)=O)cc2o1 + hydrogen chloride (Cl) | chlorination of the aromatic ring | -121.6 | -119.3 |
| COCNC[N+](=O)[O-] + 3 hydrogen ([H][H]) ⇌ COCNCN + 2 water (O) | reduction of the nitro group with hydrogen | -428.8 | -414.8 |
| COCNC[N+](=O)[O-] + chlorine (ClCl) ⇌ O=[N+]([O-])CNCOCCl + hydrogen chloride (Cl) | chlorination of a saturated carbon | -134.4 | -131.8 |
| COCNC[N+](=O)[O-] + chlorine (ClCl) ⇌ COC(Cl)NC[N+](=O)[O-] + hydrogen chloride (Cl) | chlorination of a saturated carbon | -132.4 | -130.6 |